**Interaction energies (computed, isolated molecules, molecules kept rigid in the shapes that they have in contact, zero with the same shapes far apart, ±0.1 kcal/mol)**

**O=C(Br)CS and hydrogen bromide, Br, S···Br**

distance (Å)  interaction energy (kcal/mol)
3.39          -1.5
3.59          -3.4
3.79          -3.9
3.99          -3.6
4.19          -3.1
4.49          -2.3
4.79          -1.6
5.29          -0.8
5.79          -0.4
6.79          -0.1
7.79          0.0
9.79          0.0

**CC(=O)SCF and uracil, O=c1cc[nH]c(=O)[nH]1, C···O**

distance (Å)  interaction energy (kcal/mol)
2.56          -6.3
2.76          -9.4
2.96          -10.1
3.16          -9.7
3.36          -8.7
3.66          -7.0
3.96          -5.6
4.46          -3.8
4.96          -2.6
5.96          -1.4
6.96          -0.8
8.96          -0.4

**O=CC/C=C/Br and methanol, CO, O···H**

distance (Å)  interaction energy (kcal/mol)
1.57          -2.8
1.77          -6.3
1.97          -7.1
2.17          -6.7
2.37          -5.8
2.67          -4.5
2.97          -3.3
3.47          -2.0
3.97          -1.2
4.97          -0.5
5.97          -0.2
7.97          -0.1

**[SiH3][C@@H]1CCCO1 and ethane, CC, C···C**

distance (Å)  interaction energy (kcal/mol)
3.28          -1.1
3.48          -2.2
3.68          -2.4
3.88          -2.3
4.08          -2.0
4.38          -1.5
4.68          -1.1
5.18          -0.6
5.68          -0.4
6.68          -0.1
7.68          -0.1
9.68          0.0

**C#C[C@@H](C)Br and acetylene, C#C, Br···C**

distance (Å)  interaction energy (kcal/mol)
3.34          -1.4
3.54          -2.6
3.74          -2.8
3.94          -2.7
4.14          -2.4
4.44          -1.8
4.74          -1.4
5.24          -0.8
5.74          -0.5
6.74          -0.2
7.74          -0.1
9.74          0.0

**N[C@@H](O)CCF and acetamide, CC(N)=O, O···H**

distance (Å)  interaction energy (kcal/mol)
1.53          -4.8
1.73          -10.2
1.93          -11.4
2.13          -10.7
2.33          -9.4
2.63          -7.2
2.93          -5.4
3.43          -3.3
3.93          -2.1
4.93          -0.9
5.93          -0.5
7.93          -0.2